Computed isomers (isolated molecules, 298.15 K):

C18H25N3O3 (±0.015 eV):

isomer: ΔH relative to the lowest isomer listed (eV)
C#Cc1cnc([C@H](O)[C@H]2CC[C@@H](OC)C2)nc1N(C(C)=O)C(C)C: 0.000
C#Cc1cnc([C@H](O)[C@@H]2CC[C@H](OC)C2)nc1N(C(C)=O)C(C)C: 0.057
C#Cc1cnc([C@H](O)[C@H]2CC[C@H](OC)C2)nc1N(C(C)=O)C(C)C: 0.072
C#Cc1cnc([C@H](O)[C@@H]2CC[C@@H](OC)C2)nc1N(C(C)=O)C(C)C: 0.092

C5H10O2S2 (±0.018 eV):

CCCSSCC(=O)O: 0.000
CC(=O)CCSSCO: 0.658
C=CC([S@](C)=O)[S@](C)=O: 2.852

C8H14O4S (±0.01 eV):

C=C[C@H]1CCC[C@@H](OS(=O)(=O)O)C1: 0.000
C=C[C@H]1CCC[C@H](OS(=O)(=O)O)C1: 0.010

C12H20O (±0.01 eV):

C=CC/C=C/CO[C@H](C=C)C(C)C: 0.000
C=CC/C=C\CO[C@H](C=C)C(C)C: 0.072

C3H8ClN3O (±0.016 eV):

NC(N)C(=O)NCCl: 0.000
NCNC(=O)[C@H](N)Cl: 0.012

C11H13N3O (±0.011 eV):

C#CCc1nnccc1C(C)(C)/C=N/O: 0.000
C#CCc1nnccc1C(C)(C)/C=N\O: 0.055

C11H14 (±0.02 eV):

Cc1ccc2c(c1)CCCC2: 0.000
c1ccc2c(c1)CCCCC2: 0.155
CC[C@H]1CCc2ccccc21: 0.162
C=Cc1cc(C)cc(CC)c1: 0.718
C=Cc1ccc(C(C)C)cc1: 0.782
C=Cc1ccccc1C(C)C: 0.868
C=CCc1ccc(CC)cc1: 0.919
CCc1ccc(C2CC2)cc1: 1.155
Cc1ccc(CC2CC2)cc1: 1.181
CCc1ccccc1C1CC1: 1.195
CC(C)c1ccc2c(c1)CC2: 1.339
C#C[C@H]1[C@H](C#C)C[C@@H]1C(C)C: 4.423

C16H23N3O2 (±0.013 eV):

CC(=O)N[C@H]1CCC[C@@H](/C=N\c2cccc(CCO)n2)C1: 0.000
CC(=O)N[C@H]1CCC[C@@H](/C=N/c2cccc(CCO)n2)C1: 0.065
CC(=O)N[C@H]1CCC[C@H](/C=N\c2cccc(CCO)n2)C1: 0.150
CC(=O)N[C@H]1CCC[C@H](/C=N/c2cccc(CCO)n2)C1: 0.225